## Calculated bond dissociation enthalpy by substituent (isolated molecules, 298.15 K, ±0.02 eV)

substituent      molecule                   product                           bond dissociation enthalpy (eV)
amino            N#Cc1cc(N)n[nH]1           N#CC1=CC(N)=N[N]1 + [H]           4.009
hydroxy          N#Cc1cc(O)n[nH]1           N#CC1=CC(O)=N[N]1 + [H]           4.287
phenyl           N#Cc1cc(-c2ccccc2)n[nH]1   N#CC1=CC(c2ccccc2)=N[N]1 + [H]    4.342
vinyl            C=Cc1cc(C#N)[nH]n1         C=CC1=N[N]C(C#N)=C1 + [H]         4.363
ethynyl          C#Cc1cc(C#N)[nH]n1         C#CC1=N[N]C(C#N)=C1 + [H]         4.504
bromo            N#Cc1cc(Br)n[nH]1          N#CC1=CC(Br)=N[N]1 + [H]          4.553
fluoro           N#Cc1cc(F)n[nH]1           N#CC1=CC(F)=N[N]1 + [H]           4.575
hydroxymethyl    N#Cc1cc(CO)n[nH]1          N#CC1=CC(CO)=N[N]1 + [H]          4.585
H                N#Cc1ccn[nH]1              N#CC1=CC=N[N]1 + [H]              4.721
acetyl           CC(=O)c1cc(C#N)[nH]n1      CC(=O)C1=N[N]C(C#N)=C1 + [H]      4.752
methoxycarbonyl  COC(=O)c1cc(C#N)[nH]n1     COC(=O)C1=N[N]C(C#N)=C1 + [H]     4.769
methylsulfonyl   CS(=O)(=O)c1cc(C#N)[nH]n1  CS(=O)(=O)C1=N[N]C(C#N)=C1 + [H]  4.781